## Proton affinities of CC(=O)Nc1cc(C)cc(C=O)c1, computed (isolated molecules, 298.15 K, machine-learned potential, ±0.02 eV)

ion formed,atom,proton affinity (eV)
CC(=[OH+])Nc1cc(C)cc(C=O)c1,O,9.197
CC(=O)Nc1cc(C)cc(C=[OH+])c1,O,8.899